Bonds broken and formed, calculated (gas phase, 298.15 K, bond dissociation enthalpies in kJ/mol, machine-learned potential, ±2 kJ/mol)

C#CCC=CC1CC1CCl + bromine (BrBr) -> C#CCBr + ClCC1CC1C=CBr
Broken: C-C in C#CCC=CC1CC1CCl 378.7, Br-Br in bromine (BrBr) 192.5
Formed: C-Br in C#CCBr 236.6, C-Br in ClCC1CC1C=CBr 345.6
ΔH = 571.2 - 582.2 = -11.0 kJ/mol

C(=CC1CC1)Oc1ccccc1 + chlorine (ClCl) -> hydrogen chloride (Cl) + Clc1cccc(OC=CC2CC2)c1
Broken: H-C in C(=CC1CC1)Oc1ccccc1 470.6, Cl-Cl in chlorine (ClCl) 242.0
Formed: H-Cl in hydrogen chloride (Cl) 431.1, C-Cl in Clc1cccc(OC=CC2CC2)c1 397.3
ΔH = 712.6 - 828.4 = -115.8 kJ/mol